Tautomeric equilibria, computed (gas phase, 298.15 K, ±0.02 eV)

tautomer A	tautomer B	ΔH (A to B) (eV)	ΔG (A to B) (eV)
Clc1nc(Cc2ccccc2)c[nH]1	Clc1ncc(Cc2ccccc2)[nH]1	-0.010	-0.011
Nc1ccc(C(O)C(O)C=O)cc1	N=C1C=CC(C(O)C(O)=CO)C=C1	1.374	1.362
Nc1ccc(C(O)C(O)C=O)cc1	N=C1C=CC(C(O)C(=O)CO)C=C1	1.004	0.995
Nc1ccc(C(O)C(O)C=O)cc1	N=C1CC=C(C(=O)C(O)=CO)CC1	0.825	0.828
Nc1ccc(C(O)C(O)C=O)cc1	N=C1C=CC(=C(O)C(O)=CO)CC1	1.223	1.198